Bond dissociation enthalpies, calculated (gas phase, 298.15 K, ±0.02 eV)

**C=Cc1cnc(N)nc1**

bond: radicals formed, bond dissociation enthalpy (eV)
- C-C: [CH]=C + Nc1nc[c]cn1, 5.146
- C-N: C=Cc1cn[c]nc1 + [NH2], 4.846
- C-H: [CH]=Cc1cnc(N)nc1 + [H], 4.814
- C-H: C=[C]c1cnc(N)nc1 + [H], 4.510
- C-H: C=Cc1[c]nc(N)nc1 + [H], 4.574
- N-H: C=Cc1cnc([NH])nc1 + [H], 4.402

**C=Cc1cnc(NC(C)=O)nc1**

- C-C: [CH]=C + CC(=O)Nc1nc[c]cn1, 5.156
- C-N: C=Cc1cn[c]nc1 + CC([NH])=O, 4.909
- C-N: C=Cc1cnc([NH])nc1 + C[C]=O, 3.877
- C-C: C=Cc1cnc(N[C]=O)nc1 + [CH3], 3.846
- C-H: [CH]=Cc1cnc(NC(C)=O)nc1 + [H], 4.815
- C-H: C=[C]c1cnc(NC(C)=O)nc1 + [H], 4.510
- C-H: C=Cc1[c]nc(NC(C)=O)nc1 + [H], 4.590
- N-H: C=Cc1cnc([N]C(C)=O)nc1 + [H], 4.520
- C-H: [CH2]C(=O)Nc1ncc(C=C)cn1 + [H], 4.247

**C=Cc1cnc(O)nc1**

- C-C: [CH]=C + Oc1nc[c]cn1, 5.146
- C-O: C=Cc1cn[c]nc1 + [OH], 5.125
- C-H: [CH]=Cc1cnc(O)nc1 + [H], 4.813
- C-H: C=[C]c1cnc(O)nc1 + [H], 4.525
- C-H: C=Cc1[c]nc(O)nc1 + [H], 4.639
- O-H: C=Cc1cnc([O])nc1 + [H], 4.244

**C=Cc1cnc(OC(C)=O)nc1**

- C-C: [CH]=C + CC(=O)Oc1nc[c]cn1, 5.132
- C-O: C=Cc1cn[c]nc1 + CC([O])=O, 4.393
- C-O: C=Cc1cnc([O])nc1 + C[C]=O, 3.514
- C-C: C=Cc1cnc(O[C]=O)nc1 + [CH3], 4.041
- C-H: [CH]=Cc1cnc(OC(C)=O)nc1 + [H], 4.819
- C-H: C=[C]c1cnc(OC(C)=O)nc1 + [H], 4.514
- C-H: C=Cc1[c]nc(OC(C)=O)nc1 + [H], 4.618
- C-H: [CH2]C(=O)Oc1ncc(C=C)cn1 + [H], 4.284

**C=Cc1cnc(SC)nc1**

- C-C: [CH]=C + CSc1nc[c]cn1, 5.127
- C-S: C=Cc1cn[c]nc1 + C[S], 3.779
- C-S: C=Cc1cnc([S])nc1 + [CH3], 3.354
- C-H: [CH]=Cc1cnc(SC)nc1 + [H], 4.816
- C-H: C=[C]c1cnc(SC)nc1 + [H], 4.480
- C-H: C=Cc1[c]nc(SC)nc1 + [H], 4.569
- C-H: [CH2]Sc1ncc(C=C)cn1 + [H], 4.111

**C=Cc1cnc([N+](=O)[O-])nc1**

- C-C: [CH]=C + O=[N+]([O-])c1nc[c]cn1, 5.178
- C-H: [CH]=Cc1cnc([N+](=O)[O-])nc1 + [H], 4.823
- C-H: C=[C]c1cnc([N+](=O)[O-])nc1 + [H], 4.470
- C-H: C=Cc1[c]nc([N+](=O)[O-])nc1 + [H], 4.707
- C-N: C=Cc1cn[c]nc1 + O=[N+][O-], 2.799